**Geometry (calculated, isolated molecules, Å, at the energy minimum)**

13
C4H5BrN2O
N 0.117 0.915 -2.084
C -0.009 -0.808 -0.862
C -0.114 -0.899 1.995
N 0.053 -0.419 -2.137
C 0.017 0.298 0.013
C 0.099 1.393 -0.818
O -0.021 0.365 1.361
H 0.741 -1.526 1.738
H 0.170 1.451 -2.930
H -1.036 -1.408 1.709
H -0.118 -0.706 3.062
H -0.069 -1.856 -0.627
Br 0.169 3.200 -0.420

Structure: COc1cn[nH]c1Br